**Computed bond strengths (gas phase, 298.15 K, some bonds left out, ±0.019 eV)**

O=C(O)N(c1ccc(F)cc1)c1cccs1

bond: radicals formed | bond dissociation enthalpy (eV)
- C-N: O=[C]O + Fc1ccc([N]c2cccs2)cc1 | 3.151
- C-N: O=C(O)[N]c1cccs1 + Fc1cc[c]cc1 | 3.550
- C-N: O=C(O)[N]c1ccc(F)cc1 + [c]1cccs1 | 4.153
- C-O: O=[C]N(c1ccc(F)cc1)c1cccs1 + [OH] (hydroxyl radical) | 4.697
- C-H: O=C(O)N(c1[c]cc(F)cc1)c1cccs1 + [H] (hydrogen atom) | 4.983
- C-H: O=C(O)N(c1ccc(F)cc1)c1c[c]cs1 + [H] (hydrogen atom) | 5.000
- C-H: O=C(O)N(c1c[c]c(F)cc1)c1cccs1 + [H] (hydrogen atom) | 5.010
- C-H: O=C(O)N(c1ccc(F)cc1)c1[c]ccs1 + [H] (hydrogen atom) | 5.043
- C-H: O=C(O)N(c1ccc(F)cc1)c1cc[c]s1 + [H] (hydrogen atom) | 5.095
- C-F: O=C(O)N(c1cc[c]cc1)c1cccs1 + [F] (fluorine atom) | 5.484

O=C(O)NC(=O)O

- C-N: O=[C]O + [NH]C(=O)O | 4.658
- C-O: O=[C]NC(=O)O + [OH] (hydroxyl radical) | 4.887
- O-H: [O]C(=O)NC(=O)O + [H] (hydrogen atom) | 4.964
- N-H: O=C(O)[N]C(=O)O + [H] (hydrogen atom) | 5.233

O=C(O)NC1CC1

- C-N: O=[C]O + [NH]C1CC1 | 4.158
- N-H: O=C(O)[N]C1CC1 + [H] (hydrogen atom) | 4.399
- C-H: O=C(O)N[C]1CC1 + [H] (hydrogen atom) | 4.445
- C-N: [NH]C(=O)O + [CH]1CC1 | 4.571
- C-O: O=[C]NC1CC1 + [OH] (hydroxyl radical) | 4.732
- C-H: O=C(O)NC1[CH]C1 + [H] (hydrogen atom) | 4.744
- O-H: [O]C(=O)NC1CC1 + [H] (hydrogen atom) | 4.749

O=C(O)NCCO

- C-C: [CH2]NC(=O)O + [CH2]O | 3.573
- C-H: O=C(O)NC[CH]O + [H] (hydrogen atom) | 4.027
- C-H: O=C(O)N[CH]CO + [H] (hydrogen atom) | 4.097
- C-O: [CH2]CNC(=O)O + [OH] (hydroxyl radical) | 4.170
- C-N: [NH]C(=O)O + [CH2]CO | 4.283
- C-N: O=[C]O + [NH]CCO | 4.392
- O-H: [O]CCNC(=O)O + [H] (hydrogen atom) | 4.587
- N-H: O=C(O)[N]CCO + [H] (hydrogen atom) | 4.699
- C-O: O=[C]NCCO + [OH] (hydroxyl radical) | 4.752
- O-H: [O]C(=O)NCCO + [H] (hydrogen atom) | 4.785